## Calculated conformers (gas phase, atoms numbered as in the SMILES, hydrogens last, machine-learned potential, ±0.4 kJ/mol)

### C#C[C@H]1C[C@@H](C(C)(C)C)C(=O)O1

conformer: shape; energy above the lowest (kJ/mol)
1: C4-C5-C6-C7 -52°; 0.00
2: C4-C5-C6-C7 -178°; 6.52

### CS(=O)(=O)C1=C[C@H]([SiH3])C1

1: C1-S2-C5-C6 111°; 0.00
2: C1-S2-C5-C6 -115°; 0.34
3: C1-S2-C5-C6 1°; 5.22

### C=CCC[C@H](Cl)c1ccc(C(F)(F)F)cc1

conformer: shape | energy above the lowest (kJ/mol)
1: C1-C2-C3-C4 -122°; C2-C3-C4-C5 62°; C3-C4-C5-Cl6 -177°; C4-C5-C7-C8 -117°; C9-C10-C11-F12 27° | 0.00
2: C1-C2-C3-C4 113°; C2-C3-C4-C5 -63°; C3-C4-C5-Cl6 -63°; C4-C5-C7-C8 -108°; C9-C10-C11-F12 20° | 0.79
3: C1-C2-C3-C4 117°; C2-C3-C4-C5 177°; C3-C4-C5-Cl6 -176°; C4-C5-C7-C8 62°; C9-C10-C11-F12 -37° | 3.66
4: C1-C2-C3-C4 -119°; C2-C3-C4-C5 -179°; C3-C4-C5-Cl6 -176°; C4-C5-C7-C8 -116°; C9-C10-C11-F12 -93° | 3.96
5: C1-C2-C3-C4 -1°; C2-C3-C4-C5 180°; C3-C4-C5-Cl6 -176°; C4-C5-C7-C8 61°; C9-C10-C11-F12 -35° | 4.67

### C=C/C=C/C=C/c1ccccc1

1: C1-C2-C3-C4 180°; C3-C4-C5-C6 179°; C5-C6-C7-C8 2° | 0.00
2: C1-C2-C3-C4 -25°; C3-C4-C5-C6 179°; C5-C6-C7-C8 -4° | 13.12
3: C1-C2-C3-C4 -30°; C3-C4-C5-C6 -29°; C5-C6-C7-C8 -14° | 26.53
4: C1-C2-C3-C4 -29°; C3-C4-C5-C6 28°; C5-C6-C7-C8 -164° | 28.40

### C=C/C=C/C=C\c1ccccc1

1: C1-C2-C3-C4 180°; C3-C4-C5-C6 177°; C5-C6-C7-C8 -41° | 0.00
2: C1-C2-C3-C4 24°; C3-C4-C5-C6 -177°; C5-C6-C7-C8 -142° | 12.70
3: C1-C2-C3-C4 -26°; C3-C4-C5-C6 -175°; C5-C6-C7-C8 41° | 12.82
4: C1-C2-C3-C4 -179°; C3-C4-C5-C6 -35°; C5-C6-C7-C8 -44° | 16.77
5: C1-C2-C3-C4 -32°; C3-C4-C5-C6 -38°; C5-C6-C7-C8 -43° | 29.96

### C=C/C=C\C=C\c1ccccc1

1: C1-C2-C3-C4 -180°; C3-C4-C5-C6 180°; C5-C6-C7-C8 0° | 0.00
2: C1-C2-C3-C4 42°; C3-C4-C5-C6 -175°; C5-C6-C7-C8 7° | 12.54
3: C1-C2-C3-C4 174°; C3-C4-C5-C6 -39°; C5-C6-C7-C8 -13° | 14.17